Snake of single atoms of Zn, Zn12, calculated:

Start (Å):
Zn -0.05 0.00 -0.01
Zn 1.21 2.18 -0.05
Zn 3.14 3.26 -0.01
Zn 4.94 1.76 -0.02
Zn 6.40 -0.38 -0.08
Zn 7.79 -2.42 0.01
Zn 9.89 -3.20 0.08
Zn 11.44 -1.44 0.06
Zn 12.71 0.71 -0.08
Zn 14.16 2.69 -0.06
Zn 16.27 2.97 0.02
Zn 17.79 1.10 -0.02

Relaxed: Zn12
Energy released: 6.9 eV, ±2%

Relaxed positions (Å):
Zn (8.34, 0.03, 1.75); Zn (6.90, 1.40, -0.21); Zn (8.77, 3.14, -1.12); Zn (8.34, 0.91, -2.36); Zn (9.58, -0.43, -0.62); Zn (6.83, -1.45, -0.83); Zn (9.00, -2.85, 0.08); Zn (6.99, -2.26, 1.68); Zn (10.67, 1.04, 1.19); Zn (8.50, 2.54, 1.52); Zn (10.91, 3.48, 0.36); Zn (10.86, 1.68, -1.60)

Heated to 2200 K, 1.5 ps at each temperature: 12 Zn

* * *

Spring of single atoms of H and Li, H12Li12:

Start (Å):
Li 1.93 1.55 0.29
H 0.72 2.52 0.75
H -0.95 2.44 1.10
H -2.28 1.51 1.38
H -2.67 -0.29 1.85
H -1.89 -1.73 2.21
Li -0.51 -2.62 2.50
Li 1.05 -2.53 2.75
Li 2.39 -1.03 3.21
Li 2.57 0.37 3.67
H 1.84 1.94 3.91
H 0.33 2.59 4.36
H -1.35 2.18 4.55
Li -2.43 1.01 5.02
H -2.50 -0.66 5.41
Li -1.66 -2.05 5.71
H -0.03 -2.72 6.08
Li 1.56 -2.00 6.40
H 2.44 -0.73 6.70
Li 2.47 0.86 7.13
Li 1.52 2.29 7.62
Li -0.15 2.65 7.74
H -1.82 1.95 8.13
Li -2.61 0.44 8.40

Relaxed: H6Li12 and 3 H2
Energy released: 2183 kJ/mol, ±2%

Heated to 2200 K, 1.5 ps at each temperature: H5Li12, 3 H2 (hydrogen) and H

* * *

Table of single atoms of O, O22:

Start (Å):
O (-2.80, -1.93, 0.06); O (-1.39, -1.83, -0.07); O (-0.16, -1.85, -0.01); O (1.17, -1.85, 0.08); O (2.50, -1.85, 0.02); O (2.71, -0.76, 0.02); O (2.74, 0.58, -0.04); O (2.76, 1.83, 0.06); O (1.40, 1.94, 0.07); O (0.21, 1.88, 0.08); O (-1.24, 1.90, -0.04); O (-2.46, 1.92, -0.04); O (-2.76, 0.80, -0.03); O (-2.84, -0.58, 0.02); O (-2.85, -1.87, -1.42); O (-2.84, -1.82, -2.81); O (-2.84, 1.72, -1.45); O (-2.80, 1.86, -2.87); O (2.71, -1.81, -1.33); O (2.77, -1.75, -2.76); O (2.70, 1.77, -1.37); O (2.81, 1.82, -2.88)

Relaxed: 2 O3 and 8 O2
Energy released: 64.0 eV, ±2%

Heated to 2200 K, 1.5 ps at each temperature: O3, 9 O2 and O